**Tautomeric equilibria (computed, isolated molecules, 298.15 K, ±0.7 kcal/mol)**

tautomer A	tautomer B	ΔH (A to B) (kcal/mol)	ΔG (A to B) (kcal/mol)	B at equilibrium (%)
CC(O)=COC(=O)c1cccc(S(C)(=O)=O)c1	CC(=O)COC(=O)c1cccc(S(C)(=O)=O)c1	-9.1	-9.2	>99
C=C(O)COC(=O)c1cccc(S(C)(=O)=O)c1	CC(=O)COC(=O)c1cccc(S(C)(=O)=O)c1	-10.0	-10.9	>99